# Conformers (calculated, isolated molecules, atoms numbered as in the SMILES, hydrogens last, ±0.4 kJ/mol)

## C1=C[C@@H](C2CC2)[C@@H]([C@H]2CO2)CC1

conformer: shape | relative energy (kJ/mol)
- 1: C2-C3-C4-C5 -79°; C3-C7-C8-C9 -138° | 0.0
- 2: C2-C3-C4-C5 -82°; C3-C7-C8-C9 -155° | 3.8
- 3: C2-C3-C4-C5 -76°; C3-C7-C8-C9 104° | 4.4
- 4: C2-C3-C4-C5 38°; C3-C7-C8-C9 105° | 7.7

## C1=C[C@@H](C2CC2)[C@H]([C@@H]2CO2)CC1

- 1: C2-C3-C4-C5 -149°; C3-C7-C8-C9 154° | 0.0
- 2: C2-C3-C4-C5 -153°; C3-C7-C8-C9 145° | 0.2
- 3: C2-C3-C4-C5 -75°; C3-C7-C8-C9 -96° | 1.5
- 4: C2-C3-C4-C5 -35°; C3-C7-C8-C9 150° | 3.9
- 5: C2-C3-C4-C5 -34°; C3-C7-C8-C9 146° | 4.4

## C1=C[C@@H](C2CC2)[C@H]([C@H]2CO2)CC1

- 1: C2-C3-C4-C5 -78°; C3-C7-C8-C9 96° | 0.0
- 2: C2-C3-C4-C5 -83°; C3-C7-C8-C9 99° | 3.6
- 3: C2-C3-C4-C5 -148°; C3-C7-C8-C9 -134° | 4.1
- 4: C2-C3-C4-C5 41°; C3-C7-C8-C9 98° | 5.9
- 5: C2-C3-C4-C5 46°; C3-C7-C8-C9 -135° | 13.0